# Conformers (calculated, gas phase, atoms numbered as in the SMILES, hydrogens last, ±0.004 eV)

## O=C(O)c1cncc(Br)c1

conformer	shape	ΔE (eV)
1	O1-C2-O3-H11 0°; O1-C2-C4-C5 -180°	0.000
2	O1-C2-O3-H11 0°; O1-C2-C4-C5 0°	0.009
3	O1-C2-O3-H11 173°; O1-C2-C4-C5 162°	0.277

## CN(Cc1ccco1)C(=O)CS(C)(=O)=O

conformer	shape	ΔE (eV)
1	C1-N2-C3-C4 -81°; N2-C3-C4-C5 111°; C1-N2-C9-O10 -5°; N2-C9-C11-S12 94°; C9-C11-S12-C13 61°	0.000
2	C1-N2-C3-C4 -99°; N2-C3-C4-C5 -123°; C1-N2-C9-O10 -3°; N2-C9-C11-S12 96°; C9-C11-S12-C13 62°	0.011
3	C1-N2-C3-C4 84°; N2-C3-C4-C5 95°; C1-N2-C9-O10 -168°; N2-C9-C11-S12 -90°; C9-C11-S12-C13 -58°	0.015
4	C1-N2-C3-C4 49°; N2-C3-C4-C5 86°; C1-N2-C9-O10 -2°; N2-C9-C11-S12 97°; C9-C11-S12-C13 59°	0.032
5	C1-N2-C3-C4 -79°; N2-C3-C4-C5 -99°; C1-N2-C9-O10 177°; N2-C9-C11-S12 -92°; C9-C11-S12-C13 -61°	0.034

## FC(F)(F)c1cc(Oc2ccccc2)no1

conformer	shape	ΔE (eV)
1	F1-C2-C5-C6 -1°; C6-C7-O8-C9 177°; C7-O8-C9-C10 -60°	0.000
2	F1-C2-C5-C6 2°; C6-C7-O8-C9 -35°; C7-O8-C9-C10 137°	0.030
3	F1-C2-C5-C6 -120°; C6-C7-O8-C9 0°; C7-O8-C9-C10 92°	0.044

## C=C[C@](O)(CS(C)(=O)=O)OC

conformer	shape	ΔE (eV)
1	C1-C2-C3-O4 10°; C2-C3-O4-H15 -165°; C2-C3-C5-S6 180°; C3-C5-S6-C7 78°; C2-C3-O10-C11 -65°; hydrogen bond O4-H···O8 1.88 Å	0.000
2	C1-C2-C3-O4 -148°; C2-C3-O4-H15 -165°; C2-C3-C5-S6 177°; C3-C5-S6-C7 80°; C2-C3-O10-C11 -72°; hydrogen bond O4-H···O9 1.88 Å	0.038
3	C1-C2-C3-O4 9°; C2-C3-O4-H15 -171°; C2-C3-C5-S6 -176°; C3-C5-S6-C7 -153°; C2-C3-O10-C11 -66°; hydrogen bond O4-H···O8 1.89 Å	0.161
4	C1-C2-C3-O4 3°; C2-C3-O4-H15 -153°; C2-C3-C5-S6 99°; C3-C5-S6-C7 -58°; C2-C3-O10-C11 -62°; hydrogen bond O4-H···O8 1.98 Å	0.173
5	C1-C2-C3-O4 -150°; C2-C3-O4-H15 -171°; C2-C3-C5-S6 -179°; C3-C5-S6-C7 -152°; C2-C3-O10-C11 -72°; hydrogen bond O4-H···O9 1.89 Å	0.192

## SN1CCO[C@H](c2ccccc2)C1

conformer	shape	ΔE (eV)
1	H14-S1-N2-C3 -66°; O5-C6-C7-C8 160°; S1 on N2 axial; C7 on C6 equatorial	0.000
2	H14-S1-N2-C3 -66°; O5-C6-C7-C8 -34°; S1 on N2 axial; C7 on C6 equatorial	0.002
3	H14-S1-N2-C3 117°; O5-C6-C7-C8 149°; S1 on N2 axial; C7 on C6 equatorial	0.058
4	H14-S1-N2-C3 117°; O5-C6-C7-C8 54°; S1 on N2 axial; C7 on C6 equatorial	0.141

## COCC#CC[Si](C)(C)C

conformer	shape	ΔE (eV)
1	C1-O2-C3-C4 66°; C5-C6-Si7-C8 -177°	0.000
2	C1-O2-C3-C4 -67°; C5-C6-Si7-C8 -179°	0.001
3	C1-O2-C3-C4 65°; C5-C6-Si7-C8 -60°	0.022
4	C1-O2-C3-C4 179°; C5-C6-Si7-C8 62°	0.043
5	C1-O2-C3-C4 -180°; C5-C6-Si7-C8 179°	0.044